Calculated conformers (gas phase, atoms numbered as in the SMILES, hydrogens last, ±0.004 eV):

C[Si](C)(C)COB(O)O:

conformer: shape | energy above the lowest (eV)
1: C1-Si2-C5-O6 -59°; Si2-C5-O6-B7 -168°; C5-O6-B7-O8 -180°; O6-B7-O8-H21 0°; O6-B7-O9-H22 179° | 0.000
2: C1-Si2-C5-O6 60°; Si2-C5-O6-B7 -178°; C5-O6-B7-O8 0°; O6-B7-O8-H21 0°; O6-B7-O9-H22 0° | 0.111
3: C1-Si2-C5-O6 -61°; Si2-C5-O6-B7 163°; C5-O6-B7-O8 180°; O6-B7-O8-H21 180°; O6-B7-O9-H22 -179° | 0.189
4: C1-Si2-C5-O6 58°; Si2-C5-O6-B7 152°; C5-O6-B7-O8 180°; O6-B7-O8-H21 -180°; O6-B7-O9-H22 -179° | 0.192

N#CCOB(O)O:

1: C2-C3-O4-B5 -86°; C3-O4-B5-O6 -4°; O4-B5-O6-H10 179°; O4-B5-O7-H11 -2° | 0.000
2: C2-C3-O4-B5 79°; C3-O4-B5-O6 -177°; O4-B5-O6-H10 -179°; O4-B5-O7-H11 -178° | 0.175